Conformers (computed, isolated molecules, atoms numbered as in the SMILES, hydrogens last, ±0.004 eV):

C#C[C@H]1C[C@@H](Cl)CCC1=O

{"conformer": "1", "shape": "differs in other angles", "delta_e_ev": 0.000}
{"conformer": "2", "shape": "differs in other angles", "delta_e_ev": 0.045}
{"conformer": "3", "shape": "differs in other angles", "delta_e_ev": 0.146}
{"conformer": "4", "shape": "differs in other angles", "delta_e_ev": 0.147}

19
C#C[C@H]1C[C@@H](Cl)CCC1=O conformer 1, 0.000 eV
C 1.7165 -1.9010 2.5340
C 0.9789 -1.2470 1.8428
C 0.1199 -0.4269 1.0004
C 0.9165 0.7056 0.3187
C 0.0050 1.5521 -0.5504
Cl 0.9584 2.8625 -1.3110
C -0.6766 0.7224 -1.6215
C -1.4894 -0.4040 -0.9756
C -0.6222 -1.2410 -0.0628
O -0.5111 -2.4360 -0.1759
H 2.3583 -2.4901 3.1404
H -0.6541 0.0349 1.6244
H 1.7033 0.2696 -0.2991
H 1.3964 1.3180 1.0793
H -0.7399 2.0565 0.0656
H -1.3205 1.3528 -2.2321
H 0.0879 0.3008 -2.2769
H -1.9311 -1.0567 -1.7242
H -2.2964 0.0275 -0.3762

19
C#C[C@H]1C[C@@H](Cl)CCC1=O conformer 2, 0.045 eV
C 0.8470 0.7250 2.8799
C 0.8513 0.8089 1.6780
C 0.8436 0.9767 0.2250
C 1.3107 -0.2701 -0.5541
C 0.2782 -1.3818 -0.6778
Cl 0.1059 -2.2925 0.8633
C -1.0790 -0.8601 -1.1214
C -1.5764 0.2767 -0.2244
C -0.5601 1.3870 -0.2316
O -0.7931 2.5075 -0.6175
H 0.8491 0.6307 3.9371
H 1.5026 1.8090 -0.0228
H 2.2299 -0.6555 -0.1169
H 1.5395 0.0535 -1.5731
H 0.6406 -2.1214 -1.3875
H -1.8007 -1.6744 -1.1375
H -0.9735 -0.4937 -2.1467
H -2.5298 0.6686 -0.5688
H -1.6859 -0.0941 0.7968

19
C#C[C@H]1C[C@@H](Cl)CCC1=O conformer 3, 0.146 eV
C -0.9641 -1.4598 2.3534
C -0.5405 -0.4723 1.8071
C -0.0472 0.7226 1.1220
C 1.3463 0.4846 0.4764
C 1.2371 0.0988 -0.9985
Cl 2.7361 -0.7379 -1.5030
C 0.0143 -0.7575 -1.2709
C -1.2316 0.1155 -1.0754
C -1.0575 1.1200 0.0452
O -1.6447 2.1736 0.0801
H -1.3328 -2.3250 2.8467
H 0.0038 1.5434 1.8351
H 1.9496 1.3855 0.5699
H 1.8522 -0.3126 1.0170
H 1.1921 0.9931 -1.6203
H 0.0119 -1.6075 -0.5889
H 0.0470 -1.1466 -2.2862
H -1.4713 0.6812 -1.9748
H -2.1006 -0.4991 -0.8348

19
C#C[C@H]1C[C@@H](Cl)CCC1=O conformer 4, 0.147 eV
C -1.1093 -0.8450 -3.3092
C -0.9277 -0.4915 -2.1727
C -0.6768 -0.1030 -0.7922
C 0.1243 -1.1703 -0.0285
C 0.1814 -0.8494 1.4656
Cl 1.6819 -1.5657 2.1483
C 0.1402 0.6528 1.7417
C 0.7993 1.4409 0.6183
C 0.0645 1.2390 -0.6911
O 0.0602 2.0579 -1.5744
H -1.2736 -1.1399 -4.3155
H -1.6406 0.0456 -0.2915
H -0.3063 -2.1556 -0.1906
H 1.1360 -1.1942 -0.4335
H -0.6263 -1.3459 1.9965
H -0.9064 0.9553 1.8284
H 0.6092 0.8642 2.6998
H 0.8418 2.5079 0.8243
H 1.8281 1.0967 0.4764

C#C[C@H]1C[C@@H](N(C)C)CCC1=O

{"conformer": "1", "shape": "C4-C5-N6-C7 -73°", "delta_e_ev": 0.000}
{"conformer": "2", "shape": "C4-C5-N6-C7 72°", "delta_e_ev": 0.006}
{"conformer": "3", "shape": "C4-C5-N6-C7 -174°", "delta_e_ev": 0.128}
{"conformer": "4", "shape": "C4-C5-N6-C7 -159°", "delta_e_ev": 0.139}
{"conformer": "5", "shape": "C4-C5-N6-C7 66°", "delta_e_ev": 0.146}

C#C[C@H]1C[C@H](OC(C)=O)CCC1=O

{"conformer": "1", "shape": "C4-C5-O6-C7 159°; C5-O6-C7-C8 180°", "delta_e_ev": 0.000}
{"conformer": "2", "shape": "C4-C5-O6-C7 158°; C5-O6-C7-C8 180°", "delta_e_ev": 0.019}
{"conformer": "3", "shape": "C4-C5-O6-C7 82°; C5-O6-C7-C8 -180°", "delta_e_ev": 0.024}
{"conformer": "4", "shape": "C4-C5-O6-C7 -63°; C5-O6-C7-C8 -180°", "delta_e_ev": 0.113}
{"conformer": "5", "shape": "C4-C5-O6-C7 159°; C5-O6-C7-C8 -180°", "delta_e_ev": 0.151}